# Reaction enthalpies from bond strengths, computed (isolated molecules, 298.15 K, bond dissociation enthalpies in kcal/mol, from a machine-learned potential, ±0.5 kcal/mol)

CC(C)(C)c1ccncc1O + C -> Cc1ccncc1O + CC(C)C
Broken: C-C in CC(C)(C)c1ccncc1O 98.6, C-H in C 104.7
Formed: C-C in Cc1ccncc1O 105.0, C-H in CC(C)C 96.8
ΔH = 203.3 - 201.8 = 1.5 kcal/mol

CN(C)CC=CC(=O)CBr + [H][H] -> CC=CC(=O)CBr + CNC
Broken: C-N in CN(C)CC=CC(=O)CBr 62.0, H-H in [H][H] 104.1
Formed: C-H in CC=CC(=O)CBr 84.6, N-H in CNC 93.8
ΔH = 166.1 - 178.4 = -12.3 kcal/mol

CC(=O)OC(C)CCCc1ccccc1 + OO -> CC(=O)OC(C)CO + OCCc1ccccc1
Broken: C-C in CC(=O)OC(C)CCCc1ccccc1 91.5, O-O in OO 50.1
Formed: C-O in CC(=O)OC(C)CO 95.8, C-O in OCCc1ccccc1 95.7
ΔH = 141.6 - 191.5 = -49.9 kcal/mol

C=CC(OC=CCO)c1ccc(Cl)cc1 + [H][H] -> CO + C=COC(C=C)c1ccc(Cl)cc1
Broken: C-C in C=CC(OC=CCO)c1ccc(Cl)cc1 99.5, H-H in [H][H] 104.1
Formed: C-H in CO 96.0, C-H in C=COC(C=C)c1ccc(Cl)cc1 113.3
ΔH = 203.6 - 209.3 = -5.7 kcal/mol

C#Cc1nnc(CN)o1 + Cl -> C#CCl + NCc1nnco1
Broken: C-C in C#Cc1nnc(CN)o1 144.4, Cl-H in Cl 103.0
Formed: C-Cl in C#CCl 109.6, C-H in NCc1nnco1 120.5
ΔH = 247.4 - 230.1 = 17.3 kcal/mol